**Calculated conformers of N#CC[C@H]1OCOO1 (gas phase, atoms numbered as in the SMILES, hydrogens last, ±0.4 kJ/mol)**

conformer,shape,relative energy (kJ/mol)
1,C2-C3-C4-O5 172°,0.0
2,C2-C3-C4-O5 -53°,0.9
3,C2-C3-C4-O5 62°,1.1